Enthalpies of isomers, computed (gas phase, 298.15 K)

C3H5N3 (±1.2 kJ/mol)

| isomer | enthalpy above the lowest of these (kJ/mol) |
| --- | --- |
| N#C[C@@H]1C[N@@]1N | 235.2 |
| Cc1nnc[nH]1 | 32.8 |
| Cc1c[nH]nn1 | 85.9 |
| Nc1c[nH]cn1 | 0.0 |
| N#CC/C=N/N | 138.0 |
| N#C[C@@H]1N[C@@H]1N | 138.8 |
| Nc1ccn[nH]1 | 52.7 |
| Cn1nccn1 | 90.0 |
| Cn1cncn1 | 38.9 |
| N#CCC(=N)N | 17.9 |
| Cn1cnnc1 | 72.7 |
| Nc1cn[nH]c1 | 67.4 |

C6H8S (±0.7 kJ/mol)

| isomer | enthalpy above the lowest of these (kJ/mol) |
| --- | --- |
| CC#C/C=C/CS | 2.8 |
| CC#C/C=C\CS | 0.0 |

C11H10O2 (±1 kJ/mol)

| isomer | enthalpy above the lowest of these (kJ/mol) |
| --- | --- |
| O=C/C=C\C=C\Oc1ccccc1 | 11.7 |
| O=C/C=C/C=C\Oc1ccccc1 | 0.0 |
| O=C/C=C/C=C/Oc1ccccc1 | 0.5 |
| O=C/C=C\C=C/Oc1ccccc1 | 11.4 |

C9H8NO4P (±1 kJ/mol)

| isomer | enthalpy above the lowest of these (kJ/mol) |
| --- | --- |
| N#Cc1ccc(/C=C/OP(=O)(O)O)cc1 | 1.9 |
| N#Cc1ccc(/C=C\OP(=O)(O)O)cc1 | 0.0 |

C11H13NO3 (±3 kJ/mol)

| isomer | enthalpy above the lowest of these (kJ/mol) |
| --- | --- |
| O=C(O)CC(=O)NCCc1ccccc1 | 3.6 |
| CC[C@@H](NC(=O)c1ccccc1)C(=O)O | 0.0 |
| COc1ccc([C@@H]2C(=O)OC[C@H]2N)cc1 | 137.4 |
| O=CCOC(=O)NCCc1ccccc1 | 98.1 |
| CC(C)(C)c1cc([N+](=O)[O-])ccc1C=O | 392.5 |

C12H9N3O3 (±3 kJ/mol)

| isomer | enthalpy above the lowest of these (kJ/mol) |
| --- | --- |
| C=Cc1nnc(/C=C/c2cccc([N+](=O)[O-])c2)o1 | 314.2 |
| O=CNC(=O)c1cc2ncccc2cc1/C=N/O | 0.0 |

C12H20N2O5S2 (±1.3 kJ/mol)

| isomer | enthalpy above the lowest of these (kJ/mol) |
| --- | --- |
| CSC[C@@H](C)N1CO[C@@H]2CC[C@](S)(C(=O)O)N[C@@]21C(=O)O | 0.0 |
| CSC[C@@H](C)N1CO[C@H]2CC[C@@](S)(C(=O)O)N[C@@]21C(=O)O | 38.8 |
| CSC[C@@H](C)N1CO[C@@H]2CC[C@@](S)(C(=O)O)N[C@]21C(=O)O | 24.9 |
| CSC[C@@H](C)N1CO[C@@H]2CC[C@](S)(C(=O)O)N[C@]21C(=O)O | 20.2 |

C11H15Br (±2 kJ/mol)

| isomer | enthalpy above the lowest of these (kJ/mol) |
| --- | --- |
| CCC[C@@H](Br)Cc1ccccc1 | 0.5 |
| Cc1ccc(Br)c(C(C)(C)C)c1 | 13.9 |
| CC(C)C[C@@H](Br)c1ccccc1 | 0.0 |